# Computed vibrations (isolated molecules, harmonic)

## OB(O)SCc1cnsn1, C3H5BN2O2S2

Vibrational wavenumbers, cm⁻¹: 27, 41, 59, 154, 172, 270, 313, 354, 388, 415, 466, 529, 598, 606, 656, 678, 728, 766, 813, 853, 884, 916, 944, 994, 1002, 1177, 1231, 1265, 1306, 1354, 1392, 1409, 1465, 1530, 3074, 3148, 3228, 3873, 3882
Zero-point energy: 2.663 eV
Entropy at 298.15 K (vibrations below 60 cm^-1 counted as 60): 422.9 J/(mol K)
Rotational constants (GHz): 2.065, 0.563, 0.529

## OB(O)Sc1ccc(B(O)O)o1, C4H6B2O5S

Vibrational wavenumbers, cm⁻¹: 25, 44, 51, 76, 114, 138, 255, 267, 316, 353, 406, 450, 466, 478, 501, 522, 582, 589, 607, 617, 635, 660, 714, 809, 875, 942, 957, 1002, 1007, 1023, 1039, 1041, 1140, 1176, 1225, 1286, 1355, 1364, 1442, 1464, 1523, 1614, 3243, 3273, 3851, 3870, 3889, 3905
Zero-point energy: 3.297 eV
Entropy at 298.15 K (vibrations below 60 cm^-1 counted as 60): 463.8 J/(mol K)
Rotational constants (GHz): 1.694, 0.413, 0.376

## OB(O)Sc1ccc[nH]1, C4H6BNO2S

Vibrational wavenumbers, cm⁻¹: 50, 79, 92, 264, 294, 317, 412, 479, 505, 523, 596, 623, 633, 639, 666, 734, 821, 886, 893, 947, 1010, 1046, 1056, 1099, 1134, 1218, 1274, 1296, 1431, 1443, 1450, 1472, 1576, 3250, 3261, 3278, 3675, 3768, 3863
Zero-point energy: 2.979 eV
Entropy at 298.15 K (vibrations below 60 cm^-1 counted as 60): 388.5 J/(mol K)
Rotational constants (GHz): 3.273, 0.860, 0.786

## OB(O)Sc1snnc1O, C2H3BN2O3S2

Vibrational wavenumbers, cm⁻¹: 50, 73, 137, 194, 213, 290, 311, 402, 406, 440, 493, 505, 544, 568, 614, 632, 670, 685, 707, 843, 1010, 1019, 1084, 1096, 1225, 1256, 1270, 1404, 1486, 1590, 3763, 3797, 3895
Zero-point energy: 2.025 eV
Entropy at 298.15 K (vibrations below 60 cm^-1 counted as 60): 409.4 J/(mol K)
Rotational constants (GHz): 1.914, 0.699, 0.557

## OB(O)c1c(O)ncnc1Cl, C4H4BClN2O3

Vibrational wavenumbers, cm⁻¹: 50, 85, 198, 231, 235, 295, 339, 395, 438, 462, 537, 543, 552, 629, 634, 668, 673, 737, 808, 825, 957, 1004, 1024, 1050, 1089, 1198, 1222, 1315, 1363, 1396, 1430, 1450, 1494, 1586, 1638, 3199, 3614, 3803, 3858
Zero-point energy: 2.667 eV
Entropy at 298.15 K (vibrations below 60 cm^-1 counted as 60): 400.4 J/(mol K)
Rotational constants (GHz): 1.133, 1.084, 0.554